**Reaction enthalpies from bond strengths, calculated (isolated molecules, 298.15 K, bond dissociation enthalpies in kJ/mol, ±2 kJ/mol)**

COC(=O)CC=CC(=O)CC(F)(F)F + S (hydrogen sulfide) -> COC(=O)CC=CC(=O)CS + FC(F)F (fluoroform)
Broken: C-C in COC(=O)CC=CC(=O)CC(F)(F)F 385.0, S-H in S (hydrogen sulfide) 380.5
Formed: C-S in COC(=O)CC=CC(=O)CS 285.2, C-H in FC(F)F (fluoroform) 446.1
ΔH = 765.5 - 731.3 = 34.2 kJ/mol

COC(=O)CC=CC(=O)CC1CC1 + CCl (chloromethane) -> CC=CC(=O)CC1CC1 + COC(=O)CCl
Broken: C-C in COC(=O)CC=CC(=O)CC1CC1 405.5, C-Cl in CCl (chloromethane) 349.7
Formed: C-C in CC=CC(=O)CC1CC1 426.2, C-Cl in COC(=O)CCl 318.9
ΔH = 755.2 - 745.1 = 10.1 kJ/mol

COC(=O)CC=CC(=O)CCO + S (hydrogen sulfide) -> COC(=O)S + CC=CC(=O)CCO
Broken: C-C in COC(=O)CC=CC(=O)CCO 316.5, S-H in S (hydrogen sulfide) 380.5
Formed: C-S in COC(=O)S 331.8, C-H in CC=CC(=O)CCO 355.3
ΔH = 697.0 - 687.1 = 9.9 kJ/mol

COC(=O)CC=CC(=O)CF + CCl (chloromethane) -> CF (fluoromethane) + COC(=O)CC=CC(=O)CCl
Broken: F-C in COC(=O)CC=CC(=O)CF 433.7, C-Cl in CCl (chloromethane) 349.7
Formed: F-C in CF (fluoromethane) 461.5, C-Cl in COC(=O)CC=CC(=O)CCl 316.8
ΔH = 783.4 - 778.3 = 5.1 kJ/mol

COC(=O)CC=CC(=O)CS + Cl (hydrogen chloride) -> COC(=O)CC=CCl + O=CCS
Broken: C-C in COC(=O)CC=CC(=O)CS 405.0, Cl-H in Cl (hydrogen chloride) 431.1
Formed: C-Cl in COC(=O)CC=CCl 401.6, C-H in O=CCS 375.2
ΔH = 836.1 - 776.8 = 59.3 kJ/mol